## Isomers (computed, gas phase, 298.15 K)

### C12H13NO3 (±0.011 eV)

isomer	relative enthalpy (eV)
CC(=O)NC/C=C/c1cccc(C(=O)O)c1	0.000
CC(=O)NC/C=C\c1cccc(C(=O)O)c1	0.063

### C5H11NO3 (±0.018 eV)

isomer	relative enthalpy (eV)
NC[C@H](CCO)C(=O)O	0.000
NC[C@H](CO)CC(=O)O	0.013
CC(=O)O[C@H](CN)CO	0.299
COC(=O)C[C@H](O)CN	0.302
CO[C@H](CN)CC(=O)O	0.412
COC[C@H](CN)C(=O)O	0.458
CO[C@H](CCN)C(=O)O	0.539
CO/C(CCO)=N/CO	1.276
COOCCCC(N)=O	2.834
O=[N+]([O-])CCCCCO	3.183
COCCCC[N+](=O)[O-]	3.557
CCCCCO[N+](=O)[O-]	4.229

### C13H11NO3 (±0.012 eV)

isomer	relative enthalpy (eV)
O=C(/C=C/c1ccco1)OCc1ccncc1	0.000
O=C(/C=C\c1ccco1)OCc1ccncc1	0.143

### C13H14N2 (±0.03 eV)

isomer	relative enthalpy (eV)
CCc1cc(N)cc(-c2ccccc2)n1	0.000
c1cnc2c3c(ccc2c1)CCNCC3	0.454
N[C@H](Cc1ccccc1)c1ccncc1	0.568
NCc1ncccc1Cc1ccccc1	0.569
NCc1cccnc1Cc1ccccc1	0.571
C[C@H](c1ccc2ncncc2c1)C1CC1	1.176
c1ccc(CCCc2cccnn2)cc1	1.478
C=C[C@H](CC#N)N/C=C/c1ccccc1	1.912

### C15H14 (±0.011 eV)

isomer	relative enthalpy (eV)
C#C[C@H]1CCC[C@@H]1C#Cc1ccccc1	0.000
C#C[C@H]1CCC[C@H]1C#Cc1ccccc1	0.020

### C8H6ClNO3 (±0.01 eV)

isomer	relative enthalpy (eV)
O=[N+]([O-])[C@H]1O[C@@H]1c1ccc(Cl)cc1	0.000
O=[N+]([O-])[C@H]1O[C@H]1c1ccc(Cl)cc1	0.065